Reaction thermochemistry (calculated, isolated molecules, 298.15 K, ±0.6 kcal/mol)

reaction: ΔH (kcal/mol) | Gibbs energy of reaction (kcal/mol) | log10 K
- NN1CCN(S)CC1 + chlorine, ClCl = NN1CCN(S)C(Cl)C1 + hydrogen chloride, Cl: -33.1 | -32.4 | 23.8
- NN1CCNCC1 + chlorine, ClCl = NN1CCNC(Cl)C1 + hydrogen chloride, Cl: -31.7 | -31.3 | 22.9
- O=CN1CCN(F)CC1 + chlorine, ClCl = O=CN1CCN(F)C(Cl)C1 + hydrogen chloride, Cl: -30.8 | -29.9 | 21.9
- O=CN1CCN(S)CC1 + chlorine, ClCl = O=CN1CCN(S)C(Cl)C1 + hydrogen chloride, Cl: -34.1 | -33.3 | 24.4
- ON1CCN(O)CC1 + chlorine, ClCl = ON1CCN(O)C(Cl)C1 + hydrogen chloride, Cl: -29.0 | -28.6 | 21.0
- SN1CCN(Cl)CC1 + chlorine, ClCl = SN1CCN(Cl)C(Cl)C1 + hydrogen chloride, Cl: -30.2 | -29.5 | 21.6
- SN1CCN(S)CC1 + chlorine, ClCl = SN1CCN(S)C(Cl)C1 + hydrogen chloride, Cl: -30.7 | -30.7 | 22.5
- C#CC1CN(F)CCO1 + methane, C = acetylene, C#C + CC1CN(F)CCO1: 1.0 | 1.1 | -0.8